# Conformers, computed (isolated molecules, atoms numbered as in the SMILES, hydrogens last, from a machine-learned potential, ±0.1 kcal/mol)

## CO[C@@H]1C[C@@H]2CCC[C@@H]2[C@@H]1C(F)(F)F

conformer	shape	relative energy (kcal/mol)
1	C1-O2-C3-C4 -82°; C9-C10-C11-F12 178°	0.00
2	C1-O2-C3-C4 -161°; C9-C10-C11-F12 -62°	2.76
3	C1-O2-C3-C4 -159°; C9-C10-C11-F12 -59°	3.45
4	C1-O2-C3-C4 -70°; C9-C10-C11-F12 -60°	4.34
5	C1-O2-C3-C4 30°; C9-C10-C11-F12 180°	5.96

## CO[C@@H]1C[C@H]2CCC[C@@H]2[C@H]1C(F)(F)F

conformer	shape	relative energy (kcal/mol)
1	C1-O2-C3-C4 -171°; C9-C10-C11-F12 -59°	0.00
2	C1-O2-C3-C4 54°; C9-C10-C11-F12 -61°	2.85

## C=CCCN(C)/C=C/c1ccc(C)cc1

conformer	shape	relative energy (kcal/mol)
1	C1-C2-C3-C4 112°; C2-C3-C4-N5 176°; C3-C4-N5-C6 68°; C4-N5-C7-C8 150°; C7-C8-C9-C10 -19°	0.00
2	C1-C2-C3-C4 114°; C2-C3-C4-N5 177°; C3-C4-N5-C6 67°; C4-N5-C7-C8 149°; C7-C8-C9-C10 -22°	0.01
3	C1-C2-C3-C4 113°; C2-C3-C4-N5 62°; C3-C4-N5-C6 65°; C4-N5-C7-C8 155°; C7-C8-C9-C10 166°	0.02
4	C1-C2-C3-C4 115°; C2-C3-C4-N5 -179°; C3-C4-N5-C6 -73°; C4-N5-C7-C8 7°; C7-C8-C9-C10 -20°	0.87
5	C1-C2-C3-C4 -108°; C2-C3-C4-N5 -65°; C3-C4-N5-C6 83°; C4-N5-C7-C8 158°; C7-C8-C9-C10 -18°	0.99

## C=CCCN(C)/C=C\c1ccc(C)cc1

conformer	shape	relative energy (kcal/mol)
1	C1-C2-C3-C4 101°; C2-C3-C4-N5 179°; C3-C4-N5-C6 -86°; C4-N5-C7-C8 29°; C7-C8-C9-C10 -137°	0.00
2	C1-C2-C3-C4 -116°; C2-C3-C4-N5 -170°; C3-C4-N5-C6 -81°; C4-N5-C7-C8 27°; C7-C8-C9-C10 54°	0.17
3	C1-C2-C3-C4 120°; C2-C3-C4-N5 -62°; C3-C4-N5-C6 98°; C4-N5-C7-C8 159°; C7-C8-C9-C10 -40°	0.23
4	C1-C2-C3-C4 113°; C2-C3-C4-N5 177°; C3-C4-N5-C6 77°; C4-N5-C7-C8 150°; C7-C8-C9-C10 136°	0.72
5	C1-C2-C3-C4 1°; C2-C3-C4-N5 65°; C3-C4-N5-C6 64°; C4-N5-C7-C8 169°; C7-C8-C9-C10 150°	1.11